Acidities, calculated (isolated molecules, 298.15 K, from a machine-learned potential, ±2 kJ/mol)

CC(=O)OC(C)OO

ion formed,atom,deprotonation enthalpy (kJ/mol)
[CH2-]C(=O)OC(C)OO,C,1492
CC(=O)OC(C)O[O-],O,1514

O=C(O)C1CCC([N+](=O)[O-])C1

ion formed,atom,deprotonation enthalpy (kJ/mol)
O=C([O-])C1CCC([N+](=O)[O-])C1,O,1398
O=C(O)C1CC[C-]([N+](=O)[O-])C1,C,1471
O=C(O)[C-]1CCC([N+](=O)[O-])C1,C,1498

CN(CC=O)N=O

ion formed,atom,deprotonation enthalpy (kJ/mol)
CN([CH-]C=O)N=O,C,1433

CN(C)c1ccc2ccc(C(N)=O)nc2c1

ion formed,atom,deprotonation enthalpy (kJ/mol)
CN(C)c1ccc2ccc(C([NH-])=O)nc2c1,N,1512